# Computed electron affinities of radicals (gas phase, 298.15 K, machine-learned potential, ±0.5 kcal/mol)

| radical | anion | electron affinity (kcal/mol) |
| --- | --- | --- |
| [O]P(=O)(O)OCO | O=P([O-])(O)OCO | 107.8 |
| CC[C]1NC(=O)NC1=O | CC[c-]1[nH]c(=O)[nH]c1=O | 37.1 |
| CCC1[N]C(=O)NC1=O | CCC1[N-]C(=O)NC1=O | 74.3 |
| CCC1NC(=O)[N]C1=O | CCC1NC(=O)[N-]C1=O | 91.8 |
| [CH2]C(=O)C1CCCS1 | [CH2-]C(=O)C1CCCS1 | 46.4 |
| CC(=O)[C]1CCCS1 | CC(=O)[C-]1CCCS1 | 32.0 |